Distorted molecules, computed positions (Å), displacements from the relaxed shape (Å), forces (eV/Å, ±0.009) and work on the way back, half of force times distance (eV). Atoms in the order of the SMILES, hydrogens last

**CC(C)CCCC(F)F**

{"atoms": ["C", "C", "C", "C", "C", "C", "C", "F", "F", "H", "H", "H", "H", "H", "H", "H", "H", "H", "H", "H", "H", "H", "H"],
 "positions": [[-0.91, -2.09, -0.51], [0.38, -1.65, 0.08], [0.89, -2.61, 0.99], [0.35, -0.29, 0.6], [-0.1, 0.86, -0.42], [-0.01, 2.31, 0.21], [-0.38, 3.3, -0.82], [-0.27, 4.54, -0.2], [-1.67, 3.22, -1.17], [-1.29, -1.47, -1.32], [-1.68, -2.01, 0.34], [-1.01, -3.1, -0.91], [1.1, -1.6, -0.85], [1.0, -3.61, 0.62], [1.94, -2.35, 1.4], [0.28, -2.64, 1.93], [-0.28, -0.17, 1.42], [1.35, -0.03, 0.99], [0.64, 0.86, -1.31], [-1.11, 0.67, -0.8], [-0.61, 2.32, 1.05], [1.05, 2.41, 0.55], [0.32, 3.36, -1.68]],
 "displacements": [[0.06, 0.01, 0.0], [-0.02, -0.01, 0.09], [-0.04, 0.01, -0.04], [0.0, -0.06, 0.03], [-0.05, 0.01, 0.01], [-0.04, 0.07, 0.02], [-0.04, -0.02, -0.03], [-0.04, 0.0, 0.0], [-0.03, 0.03, 0.0], [0.04, 0.01, 0.01], [0.02, 0.04, 0.05], [-0.08, 0.03, -0.04], [0.01, 0.03, 0.01], [0.0, 0.02, 0.0], [0.02, -0.03, 0.02], [0.01, 0.01, 0.04], [0.06, 0.05, 0.0], [0.01, -0.04, 0.02], [0.03, 0.06, -0.01], [-0.04, 0.0, -0.02], [0.03, 0.0, 0.0], [0.01, -0.04, 0.01], [0.06, 0.04, 0.01]],
 "forces": [[-2.74, 0.31, 1.23], [1.08, 0.74, -5.6], [2.68, -1.49, 4.54], [0.8, 3.16, -1.14], [1.71, -0.23, -0.16], [2.23, -2.96, -1.85], [0.68, 1.7, 1.27], [0.06, 0.06, -0.35], [0.07, -0.41, -0.54], [0.16, 0.4, 0.0], [0.62, -0.22, -1.11], [0.62, -0.39, 0.24], [-0.87, -0.19, 1.54], [-0.25, -0.46, -0.32], [-1.42, -0.12, -0.76], [0.21, -0.19, -0.76], [-1.37, -0.14, 1.64], [-0.22, 0.02, -0.29], [-1.17, -0.19, 1.1], [0.27, 0.04, 0.1], [-1.47, 0.52, 1.6], [-0.91, 0.4, -0.43], [-0.76, -0.35, 0.07]],
 "work": [[0.08], [0.27], [0.15], [0.11], [0.04], [0.17], [0.05], [0.0], [0.01], [-0.01], [0.03], [0.04], [0.0], [0.0], [0.02], [0.02], [0.04], [0.0], [0.03], [0.01], [0.02], [0.01], [0.03]]}

Sum of the work: 1.13 eV. Energy above the relaxed shape: 1.12 eV

**C=C[C@@H](N)S/C=C/Cc1ccccc1**

{"atoms": ["C", "C", "C", "N", "S", "C", "C", "C", "C", "C", "C", "C", "C", "C", "H", "H", "H", "H", "H", "H", "H", "H", "H", "H", "H", "H", "H", "H", "H"],
 "positions": [[-1.22, 4.72, -1.8], [-0.41, 3.78, -2.41], [-0.04, 2.55, -1.64], [-0.56, 2.35, -0.3], [-0.33, 1.13, -2.87], [0.55, -0.1, -1.95], [-0.06, -1.21, -1.27], [0.84, -2.21, -0.65], [0.48, -2.25, 0.87], [-0.16, -3.33, 1.41], [-0.44, -3.33, 2.74], [-0.11, -2.24, 3.57], [0.57, -1.07, 3.06], [0.83, -1.15, 1.66], [-1.56, 4.63, -0.87], [-1.51, 5.56, -2.49], [-0.1, 3.8, -3.44], [1.06, 2.6, -1.54], [-1.61, 2.27, -0.41], [-0.21, 1.63, 0.06], [1.67, 0.06, -1.93], [-1.0, -1.36, -1.37], [1.94, -2.0, -0.74], [0.73, -3.24, -1.07], [-0.35, -4.17, 0.8], [-1.02, -4.21, 3.17], [-0.35, -2.27, 4.69], [0.84, -0.32, 3.62], [1.44, -0.34, 1.24]],
 "displacements": [[0.02, 0.04, 0.06], [0.05, 0.04, -0.01], [-0.05, 0.03, 0.04], [-0.02, -0.04, 0.06], [0.02, 0.05, -0.06], [-0.05, 0.02, 0.0], [-0.13, -0.03, 0.07], [-0.03, 0.01, -0.03], [-0.05, 0.0, 0.02], [-0.02, 0.0, 0.0], [0.03, 0.01, -0.03], [0.02, 0.02, 0.0], [0.03, 0.1, 0.04], [-0.03, 0.02, -0.01], [0.0, 0.02, -0.04], [0.03, 0.02, -0.05], [0.02, -0.03, -0.02], [-0.04, 0.06, 0.06], [-0.06, -0.04, 0.01], [-0.01, 0.08, -0.02], [-0.01, 0.04, 0.03], [0.01, -0.07, -0.04], [0.01, 0.01, 0.02], [0.05, -0.04, -0.01], [0.05, 0.01, 0.01], [-0.03, -0.02, -0.02], [0.04, -0.01, 0.07], [0.03, 0.01, -0.02], [0.05, -0.02, 0.0]],
 "forces": [[2.37, -0.21, -6.37], [-2.25, 0.82, 2.5], [1.54, -0.38, -0.13], [-5.62, 7.89, -5.34], [-0.01, -0.13, 0.92], [-0.42, -2.04, 1.34], [8.39, 4.01, -2.52], [0.26, -0.98, 1.61], [1.02, 0.85, -1.53], [0.47, 0.36, -0.37], [-1.45, -0.5, 2.87], [0.31, 0.82, 1.33], [-2.46, -6.39, -4.04], [0.7, 0.86, 1.29], [-1.18, -0.21, 3.48], [0.11, -0.55, 1.15], [0.07, 0.3, -0.06], [-0.16, -0.36, -0.06], [1.81, -0.1, 0.62], [3.31, -7.39, 3.66], [-1.54, -0.49, 0.22], [-5.89, -0.9, -0.28], [-0.91, 0.32, -0.14], [-0.24, 0.67, 0.26], [-0.4, -0.86, -0.57], [1.02, 1.28, -0.42], [0.26, -0.07, -1.85], [1.27, 3.58, 2.65], [-0.4, -0.24, -0.22]],
 "work": [[0.17], [0.05], [0.05], [0.26], [0.03], [0.01], [0.69], [0.03], [0.04], [0.0], [0.07], [-0.01], [0.44], [0.01], [0.07], [0.03], [0.0], [0.01], [0.05], [0.35], [0.0], [-0.01], [0.0], [0.02], [0.02], [0.02], [0.06], [-0.01], [0.01]]}

Sum of the work: 2.48 eV. Energy above the relaxed shape: 2.35 eV